## Torsional energies, computed (isolated molecules, the rest relaxed at each angle, atoms numbered as in the SMILES, hydrogens last, from a machine-learned potential, ±0.4 kJ/mol)

### C=CCC#N

{"c1_c2_c3_c4_angle_degrees": 0, "energy_kj_per_mol": 0}
{"c1_c2_c3_c4_angle_degrees": 30, "energy_kj_per_mol": 5}
{"c1_c2_c3_c4_angle_degrees": 60, "energy_kj_per_mol": 12}
{"c1_c2_c3_c4_angle_degrees": 90, "energy_kj_per_mol": 8}
{"c1_c2_c3_c4_angle_degrees": 120, "energy_kj_per_mol": 3}
{"c1_c2_c3_c4_angle_degrees": 150, "energy_kj_per_mol": 6}
{"c1_c2_c3_c4_angle_degrees": 180, "energy_kj_per_mol": 10}
{"c1_c2_c3_c4_angle_degrees": 210, "energy_kj_per_mol": 6}
{"c1_c2_c3_c4_angle_degrees": 240, "energy_kj_per_mol": 3}
{"c1_c2_c3_c4_angle_degrees": 270, "energy_kj_per_mol": 8}
{"c1_c2_c3_c4_angle_degrees": 300, "energy_kj_per_mol": 12}
{"c1_c2_c3_c4_angle_degrees": 330, "energy_kj_per_mol": 5}

### N#CCCN=C=O

{"c3_c4_n5_c6_angle_degrees": 0, "energy_kj_per_mol": 2}
{"c3_c4_n5_c6_angle_degrees": 30, "energy_kj_per_mol": 1}
{"c3_c4_n5_c6_angle_degrees": 60, "energy_kj_per_mol": 1}
{"c3_c4_n5_c6_angle_degrees": 90, "energy_kj_per_mol": 1}
{"c3_c4_n5_c6_angle_degrees": 120, "energy_kj_per_mol": 0}
{"c3_c4_n5_c6_angle_degrees": 150, "energy_kj_per_mol": 0}
{"c3_c4_n5_c6_angle_degrees": 180, "energy_kj_per_mol": 0}
{"c3_c4_n5_c6_angle_degrees": 210, "energy_kj_per_mol": 0}
{"c3_c4_n5_c6_angle_degrees": 240, "energy_kj_per_mol": 0}
{"c3_c4_n5_c6_angle_degrees": 270, "energy_kj_per_mol": 1}
{"c3_c4_n5_c6_angle_degrees": 300, "energy_kj_per_mol": 1}
{"c3_c4_n5_c6_angle_degrees": 330, "energy_kj_per_mol": 1}

### FC(F)(F)/C=C/P

{"f1_c2_c5_c6_angle_degrees": 0, "energy_kj_per_mol": 0}
{"f1_c2_c5_c6_angle_degrees": 30, "energy_kj_per_mol": 3}
{"f1_c2_c5_c6_angle_degrees": 60, "energy_kj_per_mol": 7}
{"f1_c2_c5_c6_angle_degrees": 90, "energy_kj_per_mol": 3}
{"f1_c2_c5_c6_angle_degrees": 120, "energy_kj_per_mol": 0}
{"f1_c2_c5_c6_angle_degrees": 150, "energy_kj_per_mol": 3}
{"f1_c2_c5_c6_angle_degrees": 180, "energy_kj_per_mol": 7}
{"f1_c2_c5_c6_angle_degrees": 210, "energy_kj_per_mol": 3}
{"f1_c2_c5_c6_angle_degrees": 240, "energy_kj_per_mol": 0}
{"f1_c2_c5_c6_angle_degrees": 270, "energy_kj_per_mol": 3}
{"f1_c2_c5_c6_angle_degrees": 300, "energy_kj_per_mol": 7}
{"f1_c2_c5_c6_angle_degrees": 330, "energy_kj_per_mol": 3}

### c1cc(-c2ccn[nH]2)ccn1

{"c2_c3_c4_c5_angle_degrees": 0, "energy_kj_per_mol": 1}
{"c2_c3_c4_c5_angle_degrees": 30, "energy_kj_per_mol": 0}
{"c2_c3_c4_c5_angle_degrees": 60, "energy_kj_per_mol": 5}
{"c2_c3_c4_c5_angle_degrees": 90, "energy_kj_per_mol": 11}
{"c2_c3_c4_c5_angle_degrees": 120, "energy_kj_per_mol": 5}
{"c2_c3_c4_c5_angle_degrees": 150, "energy_kj_per_mol": 0}
{"c2_c3_c4_c5_angle_degrees": 180, "energy_kj_per_mol": 1}
{"c2_c3_c4_c5_angle_degrees": 210, "energy_kj_per_mol": 0}
{"c2_c3_c4_c5_angle_degrees": 240, "energy_kj_per_mol": 5}
{"c2_c3_c4_c5_angle_degrees": 270, "energy_kj_per_mol": 11}
{"c2_c3_c4_c5_angle_degrees": 300, "energy_kj_per_mol": 5}
{"c2_c3_c4_c5_angle_degrees": 330, "energy_kj_per_mol": 0}

### CC[C@@H]1CC(=O)N1

{"c1_c2_c3_c4_angle_degrees": 0, "energy_kj_per_mol": 18}
{"c1_c2_c3_c4_angle_degrees": 30, "energy_kj_per_mol": 7}
{"c1_c2_c3_c4_angle_degrees": 60, "energy_kj_per_mol": 5}
{"c1_c2_c3_c4_angle_degrees": 90, "energy_kj_per_mol": 15}
{"c1_c2_c3_c4_angle_degrees": 120, "energy_kj_per_mol": 17}
{"c1_c2_c3_c4_angle_degrees": 150, "energy_kj_per_mol": 3}
{"c1_c2_c3_c4_angle_degrees": 180, "energy_kj_per_mol": 2}
{"c1_c2_c3_c4_angle_degrees": 210, "energy_kj_per_mol": 13}
{"c1_c2_c3_c4_angle_degrees": 240, "energy_kj_per_mol": 15}
{"c1_c2_c3_c4_angle_degrees": 270, "energy_kj_per_mol": 3}
{"c1_c2_c3_c4_angle_degrees": 300, "energy_kj_per_mol": 3}
{"c1_c2_c3_c4_angle_degrees": 330, "energy_kj_per_mol": 17}